Calculated geometry (gas phase, Å, at the energy minimum)

32
C12H18SSi
C 1.080 -0.114 0.121
H 2.022 0.069 3.344
C -0.806 -1.881 0.379
H 0.928 1.313 2.770
H -1.104 2.012 1.229
H -0.301 -1.127 3.062
H 0.057 -2.302 -1.554
H 1.879 1.519 -2.589
C -2.705 -3.418 -0.054
S -2.218 -2.392 1.228
H 2.340 2.547 -1.233
H -1.952 -3.937 -2.007
H -1.659 1.629 -2.314
C 0.289 -0.677 2.274
C 1.364 0.342 2.519
C -0.744 -2.483 -0.853
H 2.948 -0.315 1.207
Si 0.219 1.331 -0.753
H -0.862 0.085 -2.616
C -0.434 2.520 0.533
H -0.996 3.325 0.056
C -1.828 -3.367 -1.100
H 1.054 3.053 -2.325
H -1.963 0.249 -1.254
C 1.493 2.191 -1.820
H 1.569 -0.724 -0.645
C -1.197 0.766 -1.832
C 2.109 0.381 1.171
H 0.372 2.975 1.111
H -3.609 -3.996 0.028
C 0.141 -0.945 0.966
H 2.514 1.369 0.950
SMILES: C[Si](C)(C)[C@H]1CCC=C1c1cccs1

19
C6H9BO3
O -0.969 -3.158 -0.565
H 0.634 -0.818 0.845
O 0.194 -0.183 -3.103
B -0.508 -1.906 -0.301
O 0.386 -1.740 0.711
C 0.007 0.128 -1.794
C 0.458 1.541 1.409
H 0.921 0.342 -3.450
H -0.199 0.969 3.326
C 0.749 1.059 -1.162
C 0.295 1.806 2.835
H -0.587 -3.804 0.034
H -0.307 2.699 2.998
H -1.648 -0.058 -0.499
H 1.262 1.954 3.312
H 1.520 1.594 -1.703
C 0.584 1.340 0.221
H -1.726 -1.068 -1.948
C -1.066 -0.697 -1.167
SMILES: CC#C/C=C(/O)CB(O)O